**Conformers, computed (isolated molecules, atoms numbered as in the SMILES, hydrogens last, ±0.4 kJ/mol)**

C[C@@H](OC(C)(C)CO)c1cnc([N+](=O)[O-])c(C#N)c1

conformer  shape                                                                                                                       energy above the lowest (kJ/mol)
1          C1-C2-O3-C4 -145°; C2-O3-C4-C5 -169°; O3-C4-C7-O8 52°; C4-C7-O8-H32 -38°; C1-C2-C9-C10 87°; hydrogen bond O8-H···O3 2.22 Å  0.0
2          C1-C2-O3-C4 -144°; C2-O3-C4-C5 -175°; O3-C4-C7-O8 75°; C4-C7-O8-H32 179°; C1-C2-C9-C10 97°                                  0.1
3          C1-C2-O3-C4 -144°; C2-O3-C4-C5 -45°; O3-C4-C7-O8 -70°; C4-C7-O8-H32 179°; C1-C2-C9-C10 88°                                  2.6
4          C1-C2-O3-C4 -143°; C2-O3-C4-C5 -55°; O3-C4-C7-O8 -178°; C4-C7-O8-H32 -179°; C1-C2-C9-C10 -91°                               5.8
5          C1-C2-O3-C4 -143°; C2-O3-C4-C5 69°; O3-C4-C7-O8 -178°; C4-C7-O8-H32 -84°; C1-C2-C9-C10 -88°                                 7.5

C[C@@H](O[C@@](C)(CCc1nnsn1)c1oncc1N)[N+](=O)[O-]

conformer  shape                                                                                                                        energy above the lowest (kJ/mol)
1          C1-C2-O3-C4 -148°; C2-O3-C4-C5 70°; O3-C4-C6-C7 -59°; C4-C6-C7-C8 67°; C6-C7-C8-N9 57°; hydrogen bond N18-H···O20 2.22 Å     0.0
2          C1-C2-O3-C4 -154°; C2-O3-C4-C5 84°; O3-C4-C6-C7 177°; C4-C6-C7-C8 74°; C6-C7-C8-N9 51°; hydrogen bond N18-H···O21 2.18 Å     0.7
3          C1-C2-O3-C4 -151°; C2-O3-C4-C5 -50°; O3-C4-C6-C7 55°; C4-C6-C7-C8 -162°; C6-C7-C8-N9 -98°; hydrogen bond N18-H···O20 2.27 Å  2.6
4          C1-C2-O3-C4 -149°; C2-O3-C4-C5 76°; O3-C4-C6-C7 176°; C4-C6-C7-C8 -99°; C6-C7-C8-N9 113°; hydrogen bond N18-H···O21 2.18 Å   2.8
5          C1-C2-O3-C4 -166°; C2-O3-C4-C5 34°; O3-C4-C6-C7 55°; C4-C6-C7-C8 -180°; C6-C7-C8-N9 76°                                      8.1

C[C@@H](O[C@](C)(CCc1nnsn1)c1oncc1N)[N+](=O)[O-]

conformer  shape                                                                                                                          energy above the lowest (kJ/mol)
1          C1-C2-O3-C4 -160°; C2-O3-C4-C5 -54°; O3-C4-C6-C7 -58°; C4-C6-C7-C8 72°; C6-C7-C8-N9 62°; hydrogen bond N18-H···N12 2.17 Å      0.0
2          C1-C2-O3-C4 -156°; C2-O3-C4-C5 -154°; O3-C4-C6-C7 71°; C4-C6-C7-C8 -61°; C6-C7-C8-N9 -66°; hydrogen bond N18-H···O21 2.14 Å    6.5
3          C1-C2-O3-C4 -143°; C2-O3-C4-C5 -167°; O3-C4-C6-C7 59°; C4-C6-C7-C8 -162°; C6-C7-C8-N9 -111°; hydrogen bond N18-H···O21 2.16 Å  10.4
4          C1-C2-O3-C4 -149°; C2-O3-C4-C5 -164°; O3-C4-C6-C7 57°; C4-C6-C7-C8 80°; C6-C7-C8-N9 46°; hydrogen bond N18-H···O21 2.17 Å      13.7

C[C@@H](O[C@@H](CCO)Cc1cncc(C(F)F)c1)[C@@H]1CCCO1

conformer  shape                                                                                                                      energy above the lowest (kJ/mol)
1          C1-C2-O3-C4 -103°; C2-O3-C4-C5 154°; O3-C4-C5-C6 -58°; C4-C5-C6-O7 74°; C5-C6-O7-H32 -45°; hydrogen bond O7-H···O3 1.97 Å  0.0
2          C1-C2-O3-C4 -69°; C2-O3-C4-C5 109°; O3-C4-C5-C6 51°; C4-C5-C6-O7 -69°; C5-C6-O7-H32 48°; hydrogen bond O7-H···O3 1.96 Å    6.6
3          C1-C2-O3-C4 -98°; C2-O3-C4-C5 149°; O3-C4-C5-C6 -65°; C4-C5-C6-O7 -60°; C5-C6-O7-H32 -67°                                  7.1
4          C1-C2-O3-C4 -82°; C2-O3-C4-C5 133°; O3-C4-C5-C6 -66°; C4-C5-C6-O7 -62°; C5-C6-O7-H32 -69°                                  7.7
5          C1-C2-O3-C4 -103°; C2-O3-C4-C5 153°; O3-C4-C5-C6 -179°; C4-C5-C6-O7 56°; C5-C6-O7-H32 66°                                  7.9

C[C@@H](O[C@H](CCO)Cc1cncc(C(F)F)c1)[C@@H]1CCCO1

conformer  shape                                                                                                                        energy above the lowest (kJ/mol)
1          C1-C2-O3-C4 -169°; C2-O3-C4-C5 -153°; O3-C4-C5-C6 53°; C4-C5-C6-O7 53°; C5-C6-O7-H32 -101°; hydrogen bond O7-H···O22 1.90 Å  0.0
2          C1-C2-O3-C4 -78°; C2-O3-C4-C5 -116°; O3-C4-C5-C6 60°; C4-C5-C6-O7 61°; C5-C6-O7-H32 -173°                                    5.9
3          C1-C2-O3-C4 -95°; C2-O3-C4-C5 -88°; O3-C4-C5-C6 -70°; C4-C5-C6-O7 54°; C5-C6-O7-H32 -11°; hydrogen bond O7-H···O3 1.94 Å     7.5
4          C1-C2-O3-C4 -124°; C2-O3-C4-C5 -161°; O3-C4-C5-C6 -56°; C4-C5-C6-O7 70°; C5-C6-O7-H32 -45°; hydrogen bond O7-H···O3 1.96 Å   11.6
5          C1-C2-O3-C4 62°; C2-O3-C4-C5 -124°; O3-C4-C5-C6 -54°; C4-C5-C6-O7 69°; C5-C6-O7-H32 -43°; hydrogen bond O7-H···O3 1.94 Å     12.1

C[C@@H](O[C@@H](COc1cccc2ccccc12)[Si](C)(C)C)P(C)C

conformer  shape                                                                                      energy above the lowest (kJ/mol)
1          C1-C2-O3-C4 -108°; C2-O3-C4-C5 72°; O3-C4-C5-O6 -76°; C4-C5-O6-C7 171°; C5-O6-C7-C8 6°     0.0
2          C1-C2-O3-C4 -65°; C2-O3-C4-C5 117°; O3-C4-C5-O6 165°; C4-C5-O6-C7 78°; C5-O6-C7-C8 2°      3.9
3          C1-C2-O3-C4 60°; C2-O3-C4-C5 93°; O3-C4-C5-O6 61°; C4-C5-O6-C7 -174°; C5-O6-C7-C8 -9°      4.2
4          C1-C2-O3-C4 -77°; C2-O3-C4-C5 115°; O3-C4-C5-O6 86°; C4-C5-O6-C7 -89°; C5-O6-C7-C8 5°      9.6
5          C1-C2-O3-C4 -130°; C2-O3-C4-C5 72°; O3-C4-C5-O6 -154°; C4-C5-O6-C7 76°; C5-O6-C7-C8 -105°  16.1